Calculated conformers of C#Cc1c(Br)ncc2cc(C)c(NC(C)=O)c(S(N)(=O)=O)c12 (gas phase, atoms numbered as in the SMILES, hydrogens last, ±0.4 kJ/mol):

conformer	shape	relative energy (kJ/mol)
1	C10-C12-N13-C14 -136°; C12-N13-C14-C15 -172°; C12-C17-S18-N19 -103°; C17-S18-N19-H33 -67°; hydrogen bond N19-H···O16 1.92 Å	0.00
2	C10-C12-N13-C14 -66°; C12-N13-C14-C15 -170°; C12-C17-S18-N19 144°; C17-S18-N19-H33 -121°; hydrogen bond N13-H···O21 1.87 Å	6.66
3	C10-C12-N13-C14 -65°; C12-N13-C14-C15 -175°; C12-C17-S18-N19 -91°; C17-S18-N19-H33 -83°; hydrogen bond N13-H···O21 1.84 Å	7.66
4	C10-C12-N13-C14 -74°; C12-N13-C14-C15 17°; C12-C17-S18-N19 -42°; C17-S18-N19-H33 -119°	26.43
5	C10-C12-N13-C14 -108°; C12-N13-C14-C15 0°; C12-C17-S18-N19 35°; C17-S18-N19-H33 124°	27.23